## Reaction thermochemistry (calculated, isolated molecules, 298.15 K, ±0.7 kcal/mol)

reaction,ΔH (kcal/mol),Gibbs energy of reaction (kcal/mol),log10 K
CC1CCCCC(C=O)C1 + methanol (CO) -> COC(O)C1CCCCC(C)C1,-11.2,1.6,-1.2